# Reaction thermochemistry (calculated, isolated molecules, 298.15 K, ±2 to 4 kJ/mol)

reaction,heat of reaction (kJ/mol),Gibbs energy of reaction (kJ/mol)
NS(=O)(=O)c1sc(O)nc1CCO + C = CCO + Cc1nc(O)sc1S(N)(=O)=O,33.2,16.3
NS(=O)(=O)c1sc(O)nc1CCO + ClCl = NS(=O)(=O)c1sc(O)nc1CC(O)Cl + Cl,-134.6,-134.7
Nc1cccnc1-c1ccccc1 + ClCl = Nc1cccnc1-c1cccc(Cl)c1 + Cl,-123.5,-120.8
Nc1cccnc1-c1ccccc1 + O[N+](=O)[O-] = Nc1cccnc1-c1ccccc1[N+](=O)[O-] + O,-113.5,-107.4
CSc1cc(C(C)=O)[nH]n1 + [H][H] = CSc1cc(C(C)O)[nH]n1,-45.6,-8.1
CSc1cc(C(C)=O)[nH]n1 + C#N = CSc1cc(C(C)(O)C#N)[nH]n1,-20.5,27.6
O=S(=O)(NC1NCCc2nnsc21)c1nnno1 + ClCl = O=S(=O)(NC1NC(Cl)Cc2nnsc21)c1nnno1 + Cl,-138.7,-135.5
O=S(=O)(NC1NCCc2nnsc21)c1nnno1 + ClCl = O=S(=O)(NC1NCC(Cl)c2nnsc21)c1nnno1 + Cl,-110.3,-107.3
FC(F)(F)c1cccc(-c2ccccc2)n1 + O[N+](=O)[O-] = O=[N+]([O-])c1ccc(C(F)(F)F)nc1-c1ccccc1 + O,-91.9,-86.7
FC(F)(F)c1cccc(-c2ccccc2)n1 + ClCl = FC(F)(F)c1cccc(-c2ccc(Cl)cc2)n1 + Cl,-122.7,-120.5
SC1C=CCC1 + O = OC1CCCC1S,-42.4,4.6
SC1C=CCC1 + Br = SC1CCC(Br)C1,-64.2,-18.7
O=C(O)CC1C(=O)OCC1c1ccccc1 + CO = COC(=O)CC1C(=O)OCC1c1ccccc1 + O,-21.6,-16.0
O=C(O)CC1C(=O)OCC1c1ccccc1 + ClCl = O=C(O)CC1(Cl)C(=O)OCC1c1ccccc1 + Cl,-108.3,-104.6
COCOCc1ccc(N)cc1 + C = COCOC + Cc1ccc(N)cc1,21.9,10.1
COCOCc1ccc(N)cc1 + ClCl = COCOCc1ccc(N)c(Cl)c1 + Cl,-125.8,-121.5